## Enthalpies of isomers of C15H27N5O2S, computed (gas phase, 298.15 K, ±1.4 kJ/mol)

| isomer | ΔH relative to the lowest isomer listed (kJ/mol) |
| --- | --- |
| C[C@H](CO)NNc1nc(N[C@]23CCC[C@H]2CCCCSC3)no1 | 13 |
| C[C@H](CO)NNc1nc(N[C@@]23CCC[C@@H]2CCCCSC3)no1 | 8 |
| C[C@H](CO)NNc1nc(N[C@@]23CCC[C@H]2CCCCSC3)no1 | 8 |
| C[C@H](CO)NNc1nc(N[C@]23CCC[C@@H]2CCCCSC3)no1 | 0 |